# Calculated enthalpies of homolysis (isolated molecules, 298.15 K, from a machine-learned potential, ±1.9 kJ/mol)

## CC(C)CC=C=Cc1ccc(F)cc1

bond	radicals formed	enthalpy of homolysis (kJ/mol)
C-C	[CH2]C(C)C + [CH]=C=Cc1ccc(F)cc1	310
C-C	C[CH]C + [CH2]C=C=Cc1ccc(F)cc1	318
C-H	CC(C)C[C]=C=Cc1ccc(F)cc1 + [H]	340
C-H	CC(C)CC=C=[C]c1ccc(F)cc1 + [H]	361
C-H	CC(C)[CH]C=C=Cc1ccc(F)cc1 + [H]	364
C-C	[CH3] + C[CH]CC=C=Cc1ccc(F)cc1	371
C-C	[CH]=C=CCC(C)C + Fc1cc[c]cc1	403
C-H	C[C](C)CC=C=Cc1ccc(F)cc1 + [H]	407
C-H	[CH2]C(C)CC=C=Cc1ccc(F)cc1 + [H]	426
C-H	CC(C)CC=C=Cc1[c]cc(F)cc1 + [H]	474
C-H	CC(C)CC=C=Cc1c[c]c(F)cc1 + [H]	482
C-F	CC(C)CC=C=Cc1cc[c]cc1 + [F]	530

## CC=C=CC(C)(C)C

bond	radicals formed	enthalpy of homolysis (kJ/mol)
C-C	CC=C=C[C](C)C + [CH3]	313
C-C	[CH]=C=CC + C[C](C)C	321
C-C	[CH3] + [CH]=C=CC(C)(C)C	335
C-H	C[C]=C=CC(C)(C)C + [H]	367
C-H	CC=C=[C]C(C)(C)C + [H]	369
C-H	[CH2]C=C=CC(C)(C)C + [H]	371
C-H	[CH2]C(C)(C)C=C=CC + [H]	428

## CC=C=CC1CCC1

bond	radicals formed	enthalpy of homolysis (kJ/mol)
C-C	[CH3] + [CH]=C=CC1CCC1	330
C-C	[CH]=C=CC + [CH]1CCC1	335
C-H	C[C]=C=CC1CCC1 + [H]	362
C-H	CC=C=C[C]1CCC1 + [H]	362
C-H	CC=C=[C]C1CCC1 + [H]	366
C-H	[CH2]C=C=CC1CCC1 + [H]	372
C-H	CC=C=CC1C[CH]C1 + [H]	419
C-H	CC=C=CC1[CH]CC1 + [H]	421

## CC=C=CCc1ccccc1

bond	radicals formed	enthalpy of homolysis (kJ/mol)
C-C	[CH]=C=CC + [CH2]c1ccccc1	279
C-C	[CH3] + [CH]=C=CCc1ccccc1	333
C-H	CC=C=C[CH]c1ccccc1 + [H]	336
C-H	C[C]=C=CCc1ccccc1 + [H]	365
C-H	CC=C=[C]Cc1ccccc1 + [H]	369
C-H	[CH2]C=C=CCc1ccccc1 + [H]	372
C-C	[CH2]C=C=CC + [c]1ccccc1	376
C-H	CC=C=CCc1c[c]ccc1 + [H]	470
C-H	CC=C=CCc1[c]cccc1 + [H]	471
C-H	CC=C=CCc1cc[c]cc1 + [H]	472

## CC=C=CN(C)C

bond	radicals formed	enthalpy of homolysis (kJ/mol)
C-N	CC=C=C[N]C + [CH3]	290
C-N	[CH]=C=CC + C[N]C	298
C-C	[CH3] + [CH]=C=CN(C)C	313
C-H	C[C]=C=CN(C)C + [H]	348
C-H	[CH2]C=C=CN(C)C + [H]	370
C-H	CC=C=[C]N(C)C + [H]	380
C-H	[CH2]N(C)C=C=CC + [H]	382

## CC=C=COC(F)(F)F

bond	radicals formed	enthalpy of homolysis (kJ/mol)
C-C	[CH3] + [CH]=C=COC(F)(F)F	332
C-O	CC=C=C[O] + F[C](F)F	333
C-O	[CH]=C=CC + [O]C(F)(F)F	351
C-H	C[C]=C=COC(F)(F)F + [H]	359
C-H	[CH2]C=C=COC(F)(F)F + [H]	371
C-H	CC=C=[C]OC(F)(F)F + [H]	419
C-F	CC=C=CO[C](F)F + [F]	532

## CC=C=CP(C)C

bond	radicals formed	enthalpy of homolysis (kJ/mol)
C-P	[CH]=C=CC + C[P]C	269
C-P	CC=C=C[P]C + [CH3]	292
C-C	[CH3] + [CH]=C=CP(C)C	327
C-H	CC=C=[C]P(C)C + [H]	355
C-H	C[C]=C=CP(C)C + [H]	359
C-H	[CH2]C=C=CP(C)C + [H]	370
C-H	[CH2]P(C)C=C=CC + [H]	409

## CC=C=CSC

bond	radicals formed	enthalpy of homolysis (kJ/mol)
C-S	[CH]=C=CC + C[S]	268
C-S	CC=C=C[S] + [CH3]	286
C-C	[CH3] + [CH]=C=CSC	317
C-H	C[C]=C=CSC + [H]	349
C-H	[CH2]C=C=CSC + [H]	369
C-H	CC=C=[C]SC + [H]	369
C-H	[CH2]SC=C=CC + [H]	394